Conformers (calculated, gas phase, atoms numbered as in the SMILES, hydrogens last, ±0.4 kJ/mol)

**CC(=O)N[C@H]1C[C@H](O)CCC1=O**

conformer: shape | ΔE (kJ/mol)
1: C1-C2-N4-C5 176°; C2-N4-C5-C6 76°; C6-C7-O8-H21 52° | 0.00
2: C1-C2-N4-C5 174°; C2-N4-C5-C6 77°; C6-C7-O8-H21 52° | 0.03
3: C1-C2-N4-C5 174°; C2-N4-C5-C6 78°; C6-C7-O8-H21 53° | 1.15
4: C1-C2-N4-C5 176°; C2-N4-C5-C6 76°; C6-C7-O8-H21 172° | 6.10

**O/N=C/c1c[nH]nn1**

1: H9-O1-N2-C3 -180°; N2-C3-C4-C5 0° | 0.00
2: H9-O1-N2-C3 -180°; N2-C3-C4-C5 -180° | 13.15

**O/N=C\c1c[nH]nn1**

1: H9-O1-N2-C3 179°; N2-C3-C4-C5 1° | 0.00
2: H9-O1-N2-C3 0°; N2-C3-C4-C5 -180°; hydrogen bond O1-H···N8 1.83 Å | 14.74
3: H9-O1-N2-C3 180°; N2-C3-C4-C5 -180° | 27.17

**COc1cc(Cl)n(CC(C)(C)C)c1**

1: C1-O2-C3-C4 -179°; C5-N7-C8-C9 -96°; N7-C8-C9-C10 179° | 0.00
2: C1-O2-C3-C4 -180°; C5-N7-C8-C9 -96°; N7-C8-C9-C10 175° | 0.05
3: C1-O2-C3-C4 -2°; C5-N7-C8-C9 -96°; N7-C8-C9-C10 -61° | 3.72